Enthalpies of isomers (computed, gas phase, 298.15 K):

C8H18N2O2 (±0.5 kcal/mol)

isomer,relative enthalpy (kcal/mol)
CO[C@@]1(C)[C@H](NN)CCC[C@H]1O,47.2
OC[C@H](O)CC1CNCCNC1,39.6
CN(C)[C@H]1CO[C@H](CO)[C@@H](N)C1,39.1
COCCC(=O)N(C)CN(C)C,38.3
CC(C)(CCO)[C@]1(O)CNCN1,26.4
COCNC(=O)[C@H](N)C(C)(C)C,14.3
CC(C)COC(=O)NCN(C)C,11.8
CC(=O)NCC[C@H](CO)CCN,11.7
CO[C@H](N)C(=O)NCC(C)(C)C,11.1
CC(C)(C)[C@H](N)C(=O)OCCN,10.0
COCNC(=O)NCC(C)(C)C,7.0
CC(C)(C)CNC(=O)NCCO,0.0

C14H11N7O3 (±0.3 kcal/mol)

isomer,relative enthalpy (kcal/mol)
COC(=O)n1nnc2ccc(/C=N\c3ncc(C(N)=O)cn3)cc21,2.9
COC(=O)n1nnc2ccc(/C=N/c3ncc(C(N)=O)cn3)cc21,0.0

C15H23BN2O3 (±0.9 kcal/mol)

isomer,relative enthalpy (kcal/mol)
Cc1ccc(/N=N/[C@H]2CCCC[C@@H]2CB(O)O)cc1CO,18.7
CC(C)O[C@]12CC[C@H](B(O)O)N[C@H]1Cc1cnccc1C2,0.0

C4H7FO (±0.16 kcal/mol)

isomer,relative enthalpy (kcal/mol)
CC/C(O)=C\F,3.9
CC/C(O)=C/F,0.0